# Vibrations (computed, isolated molecules, harmonic)

## CSCSC(=O)CCCO, C6H12O2S2

Harmonic vibrations (cm^-1): 38, 53, 62, 72, 101, 176, 201, 204, 226, 265, 272, 331, 390, 463, 492, 542, 616, 682, 689, 728, 777, 808, 826, 894, 947, 969, 991, 1001, 1063, 1115, 1132, 1188, 1202, 1236, 1242, 1286, 1357, 1358, 1387, 1409, 1421, 1444, 1472, 1479, 1484, 1490, 1513, 1716, 3005, 3038, 3050, 3050, 3072, 3088, 3096, 3107, 3143, 3148, 3152, 3779
Zero-point energy: 469.8 kJ/mol
Entropy at 298.15 K (vibrations below 60 cm^-1 counted as 60): 469.8 J/(mol K)
Rotational constants (GHz): 1.481, 0.619, 0.504

## CN(C)c1cocc1Cc1ccccc1, C13H15NO

Harmonic vibrations (cm^-1): 24, 31, 64, 70, 146, 168, 218, 235, 244, 275, 303, 344, 382, 410, 428, 481, 508, 602, 606, 617, 629, 673, 709, 716, 742, 789, 806, 838, 859, 890, 932, 954, 969, 987, 1004, 1019, 1050, 1074, 1080, 1099, 1123, 1141, 1172, 1185, 1189, 1198, 1205, 1234, 1240, 1254, 1273, 1332, 1339, 1362, 1365, 1426, 1444, 1472, 1487, 1492, 1494, 1505, 1508, 1522, 1534, 1594, 1633, 1654, 1656, 2956, 2971, 3028, 3067, 3084, 3092, 3133, 3154, 3170, 3172, 3186, 3195, 3207, 3279, 3292
Zero-point energy: 663.9 kJ/mol
Entropy at 298.15 K (vibrations below 60 cm^-1 counted as 60): 485.1 J/(mol K)
Rotational constants (GHz): 1.380, 0.313, 0.288

## C=CCC(=O)CCC(=O)C(=O)O, C8H10O4

Harmonic vibrations (cm^-1): 12, 29, 48, 71, 86, 115, 166, 203, 257, 304, 361, 387, 402, 446, 460, 539, 572, 643, 677, 703, 739, 766, 848, 858, 941, 944, 960, 994, 1018, 1040, 1080, 1093, 1145, 1197, 1235, 1241, 1272, 1319, 1342, 1382, 1400, 1433, 1444, 1447, 1456, 1472, 1698, 1766, 1776, 1844, 3012, 3050, 3058, 3078, 3094, 3125, 3145, 3185, 3240, 3670
Zero-point energy: 450.3 kJ/mol
Entropy at 298.15 K (vibrations below 60 cm^-1 counted as 60): 474.0 J/(mol K)
Rotational constants (GHz): 2.395, 0.387, 0.379

## N#CCC[SiH2]C(F)F, C4H7F2NSi

Harmonic vibrations (cm^-1): 18, 46, 103, 120, 200, 212, 253, 359, 385, 521, 526, 579, 647, 655, 680, 794, 868, 910, 952, 955, 1040, 1044, 1110, 1175, 1211, 1318, 1354, 1363, 1368, 1454, 1491, 2268, 2284, 2298, 3045, 3069, 3075, 3096, 3119
Zero-point energy: 274.9 kJ/mol
Entropy at 298.15 K (vibrations below 60 cm^-1 counted as 60): 406.8 J/(mol K)
Rotational constants (GHz): 2.646, 1.010, 0.936

## NC[C@@H]1NC(=O)[C@@H]1C(N)=O, C5H9N3O2

Harmonic vibrations (cm^-1): 53, 71, 169, 186, 194, 257, 337, 359, 383, 401, 435, 460, 502, 576, 654, 683, 720, 776, 840, 895, 920, 981, 1010, 1067, 1083, 1129, 1152, 1168, 1198, 1221, 1288, 1306, 1312, 1371, 1395, 1411, 1444, 1509, 1638, 1665, 1756, 1835, 2980, 3060, 3095, 3104, 3498, 3546, 3595, 3623, 3709
Zero-point energy: 406.9 kJ/mol
Entropy at 298.15 K (vibrations below 60 cm^-1 counted as 60): 405.8 J/(mol K)
Rotational constants (GHz): 1.803, 1.296, 0.819